Conformers of CN(/C=C/Cl)C[N+](=O)[O-] (calculated, isolated molecules, atoms numbered as in the SMILES, hydrogens last, from a machine-learned potential, ±0.1 kcal/mol)

conformer: shape | relative energy (kcal/mol)
- 1: C1-N2-C3-C4 -152°; C1-N2-C6-N7 80°; N2-C6-N7-O8 160° | 0.00
- 2: C1-N2-C3-C4 5°; C1-N2-C6-N7 72°; N2-C6-N7-O8 100° | 0.32
- 3: C1-N2-C3-C4 6°; C1-N2-C6-N7 68°; N2-C6-N7-O8 -96° | 0.33

16
CN(/C=C/Cl)C[N+](=O)[O-] conformer 1, 0.00 kcal/mol
C 0.7974 -0.1501 -1.7232
N 0.6296 -0.1940 -0.2786
C 0.0201 -1.3250 0.2536
C -0.6947 -1.3712 1.3817
Cl -1.2777 -2.8770 1.9893
C 0.5145 1.0124 0.4175
N -0.8926 1.6418 0.3706
O -1.1435 2.4512 1.2472
O -1.6324 1.3131 -0.5381
H 1.5151 0.6294 -1.9705
H 1.2016 -1.1033 -2.0568
H -0.1399 0.0479 -2.2434
H 0.1912 -2.2309 -0.3115
H -0.9570 -0.5215 1.9916
H 0.7131 0.8973 1.4794
H 1.1551 1.7800 -0.0086

16
CN(/C=C/Cl)C[N+](=O)[O-] conformer 2, 0.32 kcal/mol
C 1.0306 -1.1137 0.3262
N -0.2344 -0.4127 0.4447
C -1.0328 -0.3277 -0.6942
C -0.7643 -0.9168 -1.8622
Cl -1.8931 -0.8381 -3.1640
C -0.2769 0.7045 1.3104
N 0.4800 1.8923 0.7220
O -0.1756 2.7656 0.1782
O 1.7004 1.8425 0.7780
H 1.5166 -1.1306 1.2974
H 0.8369 -2.1363 0.0076
H 1.7036 -0.6359 -0.3910
H -1.9416 0.2460 -0.5724
H 0.1254 -1.4827 -2.0784
H -1.2939 1.0571 1.4469
H 0.2189 0.4867 2.2508

16
CN(/C=C/Cl)C[N+](=O)[O-] conformer 3, 0.33 kcal/mol
C -1.2084 0.5709 0.7343
N -0.5141 -0.3868 -0.1060
C 0.5403 -1.0983 0.4632
C 0.8929 -1.0423 1.7497
Cl 2.1386 -2.0652 2.3639
C -0.3710 -0.0335 -1.4671
N 0.5818 1.1482 -1.6304
O 0.0813 2.2599 -1.7209
O 1.7758 0.9026 -1.5806
H -0.5502 1.3765 1.0747
H -1.6120 0.0545 1.6027
H -2.0272 1.0067 0.1687
H 1.0669 -1.7536 -0.2164
H 0.4429 -0.3989 2.4860
H -1.3128 0.3030 -1.8868
H 0.0753 -0.8436 -2.0352